**Calculated reaction enthalpies from bond strengths (isolated molecules, 298.15 K, bond dissociation enthalpies in kJ/mol, ±2 kJ/mol)**

CN(CCCO)N=O + OO (hydrogen peroxide) → CN(CO)N=O + OCCO (ethylene glycol): ΔH -211.3 kJ/mol
  broken: C-C in CN(CCCO)N=O 344.2, O-O in OO (hydrogen peroxide) 209.5
  formed: C-O in CN(CO)N=O 364.5, C-O in OCCO (ethylene glycol) 400.5

CN(CCc1ccccc1)N=O + Cl (hydrogen chloride) → CN(N=O)C(Cl)Cc1ccccc1 + [H][H] (hydrogen): ΔH 57.5 kJ/mol
  broken: C-H in CN(CCc1ccccc1)N=O 374.8, Cl-H in Cl (hydrogen chloride) 431.1
  formed: C-Cl in CN(N=O)C(Cl)Cc1ccccc1 313.0, H-H in [H][H] (hydrogen) 435.4